# Computed bond lengths and angles (isolated molecules, atoms numbered as in the SMILES, hydrogens last)

## c1ccc(C[C@@H]2CCC[C@H]2c2ccccc2)cc1

bond: length (Å)
C1:C2: 1.390
C2:C3: 1.392
C3:C4: 1.394
C4-C5: 1.504
C5-C6: 1.524
C6-C7: 1.529
C7-C8: 1.544
C8-C9: 1.544
C9-C10: 1.535
C10-C11: 1.503
C11:C12: 1.398
C12:C13: 1.389
C13:C14: 1.392
C14:C15: 1.389
C15:C16: 1.392
C4:C17: 1.396
C17:C18: 1.389
C18:C1: 1.392
C10-C6: 1.534
C16:C11: 1.394

angle: value (degrees)
C2-C1-C18: 119.5
C1-C2-C3: 120.1
C2-C3-C4: 120.9
C3-C4-C5: 121.4
C3-C4-C17: 118.4
C5-C4-C17: 120.1
C4-C5-C6: 112.2
C5-C6-C7: 114.8
C5-C6-C10: 114.1
C7-C6-C10: 102.5
C6-C7-C8: 105.2
C7-C8-C9: 105.8
C8-C9-C10: 105.2
C9-C10-C11: 115.3

## CP(C)[SiH2]Cc1cccs1

bond: length (Å)
C1-P2: 1.852
P2-C3: 1.849
P2-Si4: 2.237
Si4-C5: 1.886
C5-C6: 1.494
C6:C7: 1.369
C7:C8: 1.423
C8:C9: 1.364
C9:S10: 1.715
S10:C6: 1.724

angle: value (degrees)
C1-P2-C3: 99.5
C1-P2-Si4: 97.3
C3-P2-Si4: 100.0
P2-Si4-C5: 110.0
Si4-C5-C6: 111.0
C5-C6-C7: 128.1
C5-C6-S10: 121.3
C7-C6-S10: 110.5
C6-C7-C8: 113.2
C7-C8-C9: 112.5
C8-C9-S10: 111.3
C9-S10-C6: 92.5

## CC(C)[C@@](C)(C/C=N/O)Nc1nnn(C)c1F

bond: length (Å)
C1-C2: 1.528
C2-C3: 1.526
C2-C4: 1.549
C4-C5: 1.523
C4-C6: 1.539
C6-C7: 1.492
C7=N8: 1.274
N8-O9: 1.407
C4-N10: 1.486
N10-C11: 1.397
C11:N12: 1.362
N12:N13: 1.308
N13:N14: 1.343
N14-C15: 1.445
N14:C16: 1.343
C16-F17: 1.322
C16:C11: 1.372

angle: value (degrees)
C1-C2-C3: 109.3
C1-C2-C4: 113.8
C3-C2-C4: 112.7
C2-C4-C5: 112.5
C2-C4-C6: 109.7
C2-C4-N10: 111.4
C5-C4-C6: 109.5
C5-C4-N10: 105.5
C6-C4-N10: 108.0
C4-C6-C7: 113.6
C6-C7-N8: 118.7
C7-N8-O9: 110.4
C4-N10-C11: 118.5
N10-C11-N12: 123.5

## CS(=O)(=O)C1(Cl)CCC1

bond: length (Å)
C1-S2: 1.765
S2=O3: 1.436
S2=O4: 1.430
S2-C5: 1.802
C5-Cl6: 1.771
C5-C7: 1.542
C7-C8: 1.547
C8-C9: 1.547
C9-C5: 1.543

angle: value (degrees)
C1-S2-O3: 108.2
C1-S2-O4: 108.8
C1-S2-C5: 104.5
O3-S2-O4: 119.8
O3-S2-C5: 105.9
O4-S2-C5: 108.5
S2-C5-Cl6: 108.9
S2-C5-C7: 113.4
S2-C5-C9: 109.5
Cl6-C5-C7: 117.0
Cl6-C5-C9: 117.2
C7-C5-C9: 89.7
C5-C7-C8: 88.7
C7-C8-C9: 89.5

## O=C(O)CBC[C@@H]1CO1

bond: length (Å)
O1=C2: 1.204
C2-O3: 1.353
C2-C4: 1.491
C4-B5: 1.574
B5-C6: 1.557
C6-C7: 1.499
C7-C8: 1.461
C8-O9: 1.431
O9-C7: 1.429

angle: value (degrees)
O1-C2-O3: 122.2
O1-C2-C4: 126.0
O3-C2-C4: 111.7
C2-C4-B5: 114.2
C4-B5-C6: 122.9
B5-C6-C7: 116.0
C6-C7-C8: 121.7
C6-C7-O9: 116.7
C8-C7-O9: 59.4
C7-C8-O9: 59.2
C8-O9-C7: 61.4